Enthalpies of homolysis (calculated, gas phase, 298.15 K, ±0.5 kcal/mol):

CC(=O)CC(O)c1ccc(F)cc1:

bond	radicals formed	enthalpy of homolysis (kcal/mol)
C-C	[CH2]C(C)=O + O[CH]c1ccc(F)cc1	72.1
C-H	CC(=O)C[C](O)c1ccc(F)cc1 + hydrogen atom, [H]	83.7
C-C	methyl radical, [CH3] + O=[C]CC(O)c1ccc(F)cc1	86.0
C-O	CC(=O)C[CH]c1ccc(F)cc1 + hydroxyl radical, [OH]	86.5
C-C	acetyl radical, C[C]=O + [CH2]C(O)c1ccc(F)cc1	87.1
C-H	CC(=O)[CH]C(O)c1ccc(F)cc1 + hydrogen atom, [H]	94.8
C-H	[CH2]C(=O)CC(O)c1ccc(F)cc1 + hydrogen atom, [H]	96.4
C-C	CC(=O)C[CH]O + Fc1cc[c]cc1	99.6
O-H	CC(=O)CC([O])c1ccc(F)cc1 + hydrogen atom, [H]	108.4
C-H	CC(=O)CC(O)c1[c]cc(F)cc1 + hydrogen atom, [H]	112.4
C-H	CC(=O)CC(O)c1c[c]c(F)cc1 + hydrogen atom, [H]	115.2
C-F	CC(=O)CC(O)c1cc[c]cc1 + fluorine atom, [F]	126.7

OCC1CN=NN1:

bond	radicals formed	enthalpy of homolysis (kcal/mol)
C-C	[CH2]O + [CH]1CN=NN1	79.5
C-H	OCC1[CH]N=NN1 + hydrogen atom, [H]	83.7
C-H	OC[C]1CN=NN1 + hydrogen atom, [H]	92.0
N-H	OCC1CN=N[N]1 + hydrogen atom, [H]	92.8
C-H	O[CH]C1CN=NN1 + hydrogen atom, [H]	94.3
C-O	hydroxyl radical, [OH] + [CH2]C1CN=NN1	95.1
O-H	[O]CC1CN=NN1 + hydrogen atom, [H]	105.5